Conformers of C=C(C)[C@@H](O)/C=C/C(=O)Cl, computed (gas phase, atoms numbered as in the SMILES, hydrogens last, ±0.004 eV)

conformer,shape,relative energy (eV)
1,C1-C2-C4-O5 121°; C2-C4-O5-H17 -57°; C2-C4-C6-C7 -120°; C6-C7-C8-O9 -180°,0.000
2,C1-C2-C4-O5 119°; C2-C4-O5-H17 -57°; C2-C4-C6-C7 -121°; C6-C7-C8-O9 1°,0.013
3,C1-C2-C4-O5 -17°; C2-C4-O5-H17 -52°; C2-C4-C6-C7 -122°; C6-C7-C8-O9 -180°,0.037
4,C1-C2-C4-O5 -16°; C2-C4-O5-H17 -53°; C2-C4-C6-C7 -122°; C6-C7-C8-O9 2°,0.050
5,C1-C2-C4-O5 -108°; C2-C4-O5-H17 49°; C2-C4-C6-C7 -126°; C6-C7-C8-O9 -2°,0.057